## Weakest bonds (computed, isolated molecules, 298.15 K, ±2 kJ/mol)

| molecule | weakest bond | bond dissociation enthalpy (kJ/mol) |
| --- | --- | --- |
| OOCC=COc1ccccc1 | O-O | 188.3 |